Bond dissociation enthalpy by substituent, calculated (isolated molecules, 298.15 K, from a machine-learned potential, ±2 kJ/mol):

substituent: molecule, product, bond dissociation enthalpy (kJ/mol)
nitro: O=[N+]([O-])CNS(=O)(=O)c1cccc(CO)c1, O=[N+]([O-])CN[S](=O)=O + OCc1c[c]ccc1, 371.3
methyl: CCNS(=O)(=O)c1cccc(CO)c1, CCN[S](=O)=O + OCc1c[c]ccc1, 354.7
formyl: O=CCNS(=O)(=O)c1cccc(CO)c1, O=CCN[S](=O)=O + OCc1c[c]ccc1, 358.6
amino: NCNS(=O)(=O)c1cccc(CO)c1, NCN[S](=O)=O + OCc1c[c]ccc1, 347.1
methoxy: COCNS(=O)(=O)c1cccc(CO)c1, COCN[S](=O)=O + OCc1c[c]ccc1, 354.2
methylsulfonyl: CS(=O)(=O)CNS(=O)(=O)c1cccc(CO)c1, CS(=O)(=O)CN[S](=O)=O + OCc1c[c]ccc1, 363.6
tert-butyl: CC(C)(C)CNS(=O)(=O)c1cccc(CO)c1, CC(C)(C)CN[S](=O)=O + OCc1c[c]ccc1, 355.8
ethyl: CCCNS(=O)(=O)c1cccc(CO)c1, CCCN[S](=O)=O + OCc1c[c]ccc1, 355.4
bromo: O=S(=O)(NCBr)c1cccc(CO)c1, O=[S](=O)NCBr + OCc1c[c]ccc1, 359.7
hydroxymethyl: O=S(=O)(NCCO)c1cccc(CO)c1, O=[S](=O)NCCO + OCc1c[c]ccc1, 356.7
H: CNS(=O)(=O)c1cccc(CO)c1, CN[S](=O)=O + OCc1c[c]ccc1, 353.8
trifluoromethyl: O=S(=O)(NCC(F)(F)F)c1cccc(CO)c1, O=[S](=O)NCC(F)(F)F + OCc1c[c]ccc1, 356.7

silyl: O=C(C[SiH3])OC(=O)CCF, O=[C]OC(=O)CCF + [CH2][SiH3], 374.2
H: CC(=O)OC(=O)CCF, [CH3] + O=[C]OC(=O)CCF, 381.6
benzyl: O=C(CCF)OC(=O)CCc1ccccc1, O=[C]OC(=O)CCF + [CH2]Cc1ccccc1, 384.0
bromo: O=C(CBr)OC(=O)CCF, O=[C]OC(=O)CCF + [CH2]Br, 361.1
methyl: CCC(=O)OC(=O)CCF, [CH2]C + O=[C]OC(=O)CCF, 380.0
chloromethyl: O=C(CCF)OC(=O)CCCl, O=[C]OC(=O)CCF + [CH2]CCl, 372.7
methylsulfonyl: CS(=O)(=O)CC(=O)OC(=O)CCF, [CH2]S(C)(=O)=O + O=[C]OC(=O)CCF, 378.3
aminomethyl: NCCC(=O)OC(=O)CCF, [CH2]CN + O=[C]OC(=O)CCF, 385.6
nitro: O=C(CCF)OC(=O)C[N+](=O)[O-], O=[C]OC(=O)CCF + [CH2][N+](=O)[O-], 351.6

methylsulfonyl: C=C(C)c1cc(S(C)(=O)=O)[nH]n1, C=C(C)C1=N[N]C(S(C)(=O)=O)=C1 + [H], 426.3
4-pyridyl: C=C(C)c1cc(-c2ccncc2)[nH]n1, C=C(C)C1=N[N]C(c2ccncc2)=C1 + [H], 404.2
4-cyanophenyl: C=C(C)c1cc(-c2ccc(C#N)cc2)[nH]n1, C=C(C)C1=N[N]C(c2ccc(C#N)cc2)=C1 + [H], 400.4
cyclopropyl: C=C(C)c1cc(C2CC2)[nH]n1, C=C(C)C1=N[N]C(C2CC2)=C1 + [H], 407.0
dihydroxyboryl: C=C(C)c1cc(B(O)O)[nH]n1, C=C(C)C1=N[N]C(B(O)O)=C1 + [H], 421.6
H: C=C(C)c1cc[nH]n1, C=C(C)C1=N[N]C=C1 + [H], 423.1